Bond lengths and angles of COCC(=O)/C=C\C(=O)OC (computed, isolated molecules, atoms numbered as in the SMILES, hydrogens last)

bond	length (Å)
C1-O2	1.410
O2-C3	1.406
C3-C4	1.514
C4=O5	1.213
C4-C6	1.491
C6=C7	1.335
C7-C8	1.481
C8=O9	1.206
C8-O10	1.340
O10-C11	1.431

angle	value (degrees)
C1-O2-C3	111.1
O2-C3-C4	110.9
C3-C4-O5	119.5
C3-C4-C6	121.6
O5-C4-C6	118.9
C4-C6-C7	128.0
C6-C7-C8	124.2
C7-C8-O9	125.8
C7-C8-O10	110.4
O9-C8-O10	123.8
C8-O10-C11	114.4